Bond strengths of N#CCC(Cl)C#N, calculated (isolated molecules, 298.15 K, from a machine-learned potential, ±0.4 kcal/mol)

| bond | radicals formed | bond dissociation enthalpy (kcal/mol) |
| --- | --- | --- |
| C-C | [C]#N + [CH2]C(Cl)C#N | 116.6 |
| C-C | N#CC[CH]Cl + [C]#N | 110.1 |
| C-H | N#C[CH]C(Cl)C#N + [H] (hydrogen atom) | 94.6 |
| C-H | N#CC[C](Cl)C#N + [H] (hydrogen atom) | 89.8 |
| C-Cl | N#C[CH]CC#N + [Cl] (chlorine atom) | 71.0 |
| C-C | [CH2]C#N + N#C[CH]Cl | 69.8 |